Dissociation curves, calculated (gas phase, molecules kept rigid in the shapes that they have in contact, zero with the same shapes far apart, from a machine-learned potential, ±0.4 kJ/mol)

CS/C=N/O and fluoroform (FC(F)F), N···C:

distance (Å)	interaction energy (kJ/mol)
2.80	-3
3.00	-16
3.20	-19
3.40	-18
3.60	-15
3.90	-11
4.20	-7
4.70	-4
5.20	-2
6.20	0
7.20	0
9.20	0

C[S@@](=O)[C@@H]1CS1 and acetaldehyde (CC=O), O···C:

distance (Å)	interaction energy (kJ/mol)
2.41	-21
2.61	-31
2.81	-33
3.01	-32
3.21	-29
3.51	-23
3.81	-18
4.31	-12
4.81	-8
5.81	-4
6.81	-2
8.81	-1